Calculated effects of one substituent (isolated molecules, 298.15 K, from a machine-learned potential, ±0.6 kcal/mol)

Bond dissociation enthalpy

{"substituent": "tert-butyl", "molecule": "CC(C)(C)c1ccc(OP(=O)(O)O)cc1", "product": "CC(C)(C)c1c[c]c(OP(=O)(O)O)cc1 + [H]", "bond_dissociation_enthalpy_kcal_per_mol": 114.6}
{"substituent": "methoxy", "molecule": "COc1ccc(OP(=O)(O)O)cc1", "product": "COc1c[c]c(OP(=O)(O)O)cc1 + [H]", "bond_dissociation_enthalpy_kcal_per_mol": 115.0}
{"substituent": "formyl", "molecule": "O=Cc1ccc(OP(=O)(O)O)cc1", "product": "O=Cc1c[c]c(OP(=O)(O)O)cc1 + [H]", "bond_dissociation_enthalpy_kcal_per_mol": 115.1}
{"substituent": "carbamoyl", "molecule": "NC(=O)c1ccc(OP(=O)(O)O)cc1", "product": "NC(=O)c1c[c]c(OP(=O)(O)O)cc1 + [H]", "bond_dissociation_enthalpy_kcal_per_mol": 115.1}
{"substituent": "trifluoromethyl", "molecule": "O=P(O)(O)Oc1ccc(C(F)(F)F)cc1", "product": "O=P(O)(O)Oc1[c]cc(C(F)(F)F)cc1 + [H]", "bond_dissociation_enthalpy_kcal_per_mol": 115.4}

{"substituent": "methylsulfinyl", "molecule": "CS(=O)CN(C=O)CC1CCC1", "product": "CS(=O)C[N]CC1CCC1 + [CH]=O", "bond_dissociation_enthalpy_kcal_per_mol": 92.7}
{"substituent": "H", "molecule": "CN(C=O)CC1CCC1", "product": "C[N]CC1CCC1 + [CH]=O", "bond_dissociation_enthalpy_kcal_per_mol": 93.4}
{"substituent": "methyl", "molecule": "CCN(C=O)CC1CCC1", "product": "CC[N]CC1CCC1 + [CH]=O", "bond_dissociation_enthalpy_kcal_per_mol": 93.5}
{"substituent": "benzyl", "molecule": "O=CN(CCc1ccccc1)CC1CCC1", "product": "[CH]=O + c1ccc(CC[N]CC2CCC2)cc1", "bond_dissociation_enthalpy_kcal_per_mol": 94.8}
{"substituent": "acetoxy", "molecule": "CC(=O)OCN(C=O)CC1CCC1", "product": "CC(=O)OC[N]CC1CCC1 + [CH]=O", "bond_dissociation_enthalpy_kcal_per_mol": 95.7}

Deprotonation enthalpy

{"substituent": "cyanomethyl", "molecule": "N#CC[SiH2]CC(N)=O", "product": "N#CC[SiH2][CH-]C(N)=O", "deprotonation_enthalpy_kcal_per_mol": 350.3}
{"substituent": "4-pyridyl", "molecule": "NC(=O)C[SiH2]c1ccncc1", "product": "NC(=O)[CH-][SiH2]c1ccncc1", "deprotonation_enthalpy_kcal_per_mol": 351.6}
{"substituent": "methoxycarbonyl", "molecule": "COC(=O)[SiH2]CC(N)=O", "product": "COC(=O)[SiH2][CH-]C(N)=O", "deprotonation_enthalpy_kcal_per_mol": 356.8}
{"substituent": "4-methylphenyl", "molecule": "Cc1ccc([SiH2]CC(N)=O)cc1", "product": "Cc1ccc([SiH2][CH-]C(N)=O)cc1", "deprotonation_enthalpy_kcal_per_mol": 357.3}
{"substituent": "4-methoxyphenyl", "molecule": "COc1ccc([SiH2]CC(N)=O)cc1", "product": "COc1ccc([SiH2][CH-]C(N)=O)cc1", "deprotonation_enthalpy_kcal_per_mol": 357.4}